Bond lengths and angles (computed, isolated molecules, atoms numbered as in the SMILES, hydrogens last)

**COC(=O)[C@H]1CCC[C@@H](C#N)O1**

bond: length (Å)
C1-O2: 1.434
O2-C3: 1.331
C3=O4: 1.205
C3-C5: 1.531
C5-C6: 1.519
C6-C7: 1.524
C7-C8: 1.522
C8-C9: 1.526
C9-C10: 1.484
C10#N11: 1.156
C9-O12: 1.413
O12-C5: 1.425
C1-H13: 1.083
C1-H14: 1.087
C1-H15: 1.086
C5-H16: 1.091
C6-H17: 1.088
C6-H18: 1.091
C7-H19: 1.092
C7-H20: 1.089
C8-H21: 1.090
C8-H22: 1.091
C9-H23: 1.089

angle: value (degrees)
C1-O2-C3: 114.4
O2-C3-O4: 124.7
O2-C3-C5: 111.3
O4-C3-C5: 124.0
C3-C5-C6: 111.9
C3-C5-O12: 112.4
C6-C5-O12: 112.5
C5-C6-C7: 111.0
C6-C7-C8: 109.3
C7-C8-C9: 110.1
C8-C9-C10: 110.0
C8-C9-O12: 112.5
C10-C9-O12: 112.1
C9-C10-N11: 178.0

**COC(=O)[C@H]1CCC[C@H](C(=O)OC)O1**

bond: length (Å)
C1-O2: 1.431
O2-C3: 1.346
C3=O4: 1.199
C3-C5: 1.513
C5-C6: 1.527
C6-C7: 1.524
C7-C8: 1.522
C8-C9: 1.528
C9-C10: 1.525
C10=O11: 1.202
C10-O12: 1.343
O12-C13: 1.433
C9-O14: 1.406
O14-C5: 1.415
C1-H15: 1.087
C1-H16: 1.084
C1-H17: 1.087
C5-H18: 1.093
C6-H19: 1.093
C6-H20: 1.089
C7-H21: 1.089
C7-H22: 1.094
C8-H23: 1.088
C8-H24: 1.091
C9-H25: 1.090
C13-H26: 1.087
C13-H27: 1.087
C13-H28: 1.083

angle: value (degrees)
C1-O2-C3: 114.2
O2-C3-O4: 124.0
O2-C3-C5: 109.4
O4-C3-C5: 126.5
C3-C5-C6: 110.5
C3-C5-O14: 106.7
C6-C5-O14: 112.0
C5-C6-C7: 109.5
C6-C7-C8: 109.3
C7-C8-C9: 110.3
C8-C9-C10: 111.6
C8-C9-O14: 112.3
C10-C9-O14: 111.8
C9-C10-O11: 126.3

**COC(=O)[C@H]1CCC[C@H](C(C)=O)O1**

bond: length (Å)
C1-O2: 1.434
O2-C3: 1.342
C3=O4: 1.203
C3-C5: 1.526
C5-C6: 1.528
C6-C7: 1.523
C7-C8: 1.524
C8-C9: 1.516
C9-C10: 1.521
C10-C11: 1.502
C10=O12: 1.211
C9-O13: 1.427
O13-C5: 1.408
C1-H14: 1.087
C1-H15: 1.086
C1-H16: 1.083
C5-H17: 1.091
C6-H18: 1.091
C6-H19: 1.088
C7-H20: 1.089
C7-H21: 1.095
C8-H22: 1.092
C8-H23: 1.088
C9-H24: 1.098
C11-H25: 1.090
C11-H26: 1.089
C11-H27: 1.085

angle: value (degrees)
C1-O2-C3: 114.4
O2-C3-O4: 123.7
O2-C3-C5: 110.4
O4-C3-C5: 125.8
C3-C5-C6: 112.6
C3-C5-O13: 111.1
C6-C5-O13: 112.1
C5-C6-C7: 110.6
C6-C7-C8: 109.6
C7-C8-C9: 109.3
C8-C9-C10: 113.2
C8-C9-O13: 111.8
C10-C9-O13: 107.3
C9-C10-C11: 117.1

**COC(=O)[C@H]1CCC[C@@H](C(C)=O)O1**

bond: length (Å)
C1-O2: 1.433
O2-C3: 1.344
C3=O4: 1.200
C3-C5: 1.513
C5-C6: 1.527
C6-C7: 1.524
C7-C8: 1.523
C8-C9: 1.524
C9-C10: 1.521
C10-C11: 1.500
C10=O12: 1.211
C9-O13: 1.418
O13-C5: 1.408
C1-H14: 1.086
C1-H15: 1.084
C1-H16: 1.087
C5-H17: 1.098
C6-H18: 1.092
C6-H19: 1.090
C7-H20: 1.090
C7-H21: 1.094
C8-H22: 1.089
C8-H23: 1.093
C9-H24: 1.099
C11-H25: 1.089
C11-H26: 1.089
C11-H27: 1.085

angle: value (degrees)
C1-O2-C3: 114.3
O2-C3-O4: 124.3
O2-C3-C5: 109.8
O4-C3-C5: 125.9
C3-C5-C6: 110.4
C3-C5-O13: 107.3
C6-C5-O13: 111.5
C5-C6-C7: 109.5
C6-C7-C8: 110.1
C7-C8-C9: 109.7
C8-C9-C10: 110.4
C8-C9-O13: 111.4
C10-C9-O13: 108.8
C9-C10-C11: 118.1

**COC(=O)[C@H]1CCC[C@H](C)O1**

bond: length (Å)
C1-O2: 1.432
O2-C3: 1.333
C3=O4: 1.207
C3-C5: 1.512
C5-C6: 1.528
C6-C7: 1.523
C7-C8: 1.525
C8-C9: 1.525
C9-C10: 1.521
C9-O11: 1.431
O11-C5: 1.410
C1-H12: 1.087
C1-H13: 1.087
C1-H14: 1.084
C5-H15: 1.094
C6-H16: 1.093
C6-H17: 1.090
C7-H18: 1.092
C7-H19: 1.090
C8-H20: 1.092
C8-H21: 1.091
C9-H22: 1.090
C10-H23: 1.089
C10-H24: 1.088
C10-H25: 1.090

angle: value (degrees)
C1-O2-C3: 114.2
O2-C3-O4: 124.2
O2-C3-C5: 113.3
O4-C3-C5: 122.4
C3-C5-C6: 109.3
C3-C5-O11: 109.7
C6-C5-O11: 111.8
C5-C6-C7: 109.4
C6-C7-C8: 109.5
C7-C8-C9: 111.5
C8-C9-C10: 113.4
C8-C9-O11: 110.5
C10-C9-O11: 111.8
C9-O11-C5: 113.8

**COC(=O)[C@H]1CCC[C@H](C2CC2)O1**

bond: length (Å)
C1-O2: 1.432
O2-C3: 1.344
C3=O4: 1.202
C3-C5: 1.526
C5-C6: 1.528
C6-C7: 1.522
C7-C8: 1.524
C8-C9: 1.520
C9-C10: 1.494
C10-C11: 1.498
C11-C12: 1.504
C9-O13: 1.435
O13-C5: 1.404
C12-C10: 1.503
C1-H14: 1.087
C1-H15: 1.084
C1-H16: 1.087
C5-H17: 1.091
C6-H18: 1.091
C6-H19: 1.089
C7-H20: 1.095
C7-H21: 1.090
C8-H22: 1.091
C8-H23: 1.094
C9-H24: 1.095
C10-H25: 1.082
C11-H26: 1.080
C11-H27: 1.079
C12-H28: 1.079
C12-H29: 1.080

angle: value (degrees)
C1-O2-C3: 114.5
O2-C3-O4: 123.5
O2-C3-C5: 110.1
O4-C3-C5: 126.4
C3-C5-C6: 111.9
C3-C5-O13: 111.7
C6-C5-O13: 112.3
C5-C6-C7: 110.3
C6-C7-C8: 109.2
C7-C8-C9: 110.4
C8-C9-C10: 112.9
C8-C9-O13: 110.8
C10-C9-O13: 106.5
C9-C10-C11: 118.6